Computed forces (eV/Å, ±0.009) and positions (Å), distorted molecules. Atoms in the order of the SMILES, hydrogens last

C=C[C@H](CC)O/C=C/c1ccc(C)cc1:

Energy above the relaxed shape: 1.668 eV

atom Fx Fy Fz x y z
C1 -0.131 -4.676 -0.159 0.905 1.293 3.310
C2 -3.521 5.816 -0.635 0.703 -0.110 3.165
C3 1.022 0.357 0.546 -0.732 -0.530 2.714
C4 1.538 -3.762 -4.172 -1.541 -1.118 3.902
C5 2.559 -2.179 -1.109 -2.940 -1.544 3.462
O6 -0.441 -1.112 -0.024 -0.588 -1.538 1.734
C7 -0.877 0.660 2.471 -0.192 -1.220 0.481
C8 1.704 3.039 -2.925 0.001 -0.026 0.024
C9 -1.157 2.035 0.880 0.453 0.228 -1.413
C10 -0.677 -1.086 1.863 0.276 1.552 -1.968
C11 0.155 -0.248 0.235 0.602 1.821 -3.270
C12 -0.028 -0.292 -0.128 1.145 0.851 -4.094
C13 0.745 -3.388 -0.904 1.531 1.231 -5.497
C14 -0.128 1.631 -1.568 1.351 -0.421 -3.538
C15 0.828 -3.151 2.433 1.006 -0.697 -2.261
H16 0.605 0.706 0.175 1.845 1.574 3.711
H17 0.088 -0.178 0.001 0.140 2.023 3.077
H18 1.381 -1.149 0.434 1.380 -0.865 3.366
H19 0.603 -0.380 0.020 -1.316 0.335 2.320
H20 -0.143 2.802 3.208 -1.522 -0.411 4.598
H21 -1.084 0.917 0.055 -0.897 -2.004 4.211
H22 0.333 0.695 0.367 -2.883 -2.349 2.688
H23 -1.397 -0.335 1.632 -3.394 -2.049 4.245
H24 -1.323 1.736 -0.410 -3.477 -0.785 3.015
H25 0.079 -2.454 -1.222 -0.107 -2.004 -0.162
H26 -0.368 -0.152 0.412 0.021 0.895 0.584
H27 0.445 -0.612 -0.416 -0.194 2.340 -1.343
H28 -0.161 0.868 -0.419 0.462 2.803 -3.634
H29 0.610 1.004 -0.047 2.378 1.867 -5.489
H30 -0.223 0.304 0.094 0.731 1.612 -6.114
H31 -0.835 1.622 0.915 1.931 0.274 -6.049
H32 0.558 -0.913 -0.701 1.779 -1.167 -4.139
H33 -0.760 1.876 -0.904 1.307 -1.738 -1.826

C#CC/C(O)=C/C(=O)Cc1ccccc1:

Energy above the relaxed shape: 8.998 eV

atom Fx Fy Fz x y z
C1 -0.617 1.169 -2.016 1.797 3.628 -1.127
C2 1.369 -1.963 2.002 1.896 3.164 -0.042
C3 -1.876 2.706 4.623 2.251 2.464 1.176
C4 1.338 6.945 -2.411 1.917 1.009 1.459
O5 -0.436 -4.768 3.471 2.248 0.680 2.627
C6 1.033 -13.242 14.825 1.469 0.492 0.404
C7 -2.050 11.398 -7.690 1.247 -1.295 0.710
O8 2.800 -5.074 10.350 1.520 -1.573 1.748
C9 3.906 -6.700 -6.576 0.494 -1.891 -0.278
C10 2.370 1.727 -2.532 -0.883 -1.608 -0.679
C11 -8.181 -1.587 5.569 -1.708 -1.793 0.284
C12 4.623 -0.048 -1.511 -3.236 -1.439 0.160
C13 4.363 -2.610 3.185 -3.600 -0.818 -1.060
C14 -5.255 3.016 -2.511 -2.565 -0.622 -2.047
C15 2.529 -0.691 0.804 -1.284 -0.945 -1.914
H16 0.022 0.073 -0.242 1.573 4.135 -2.026
H17 1.031 -1.273 -1.724 1.633 3.070 2.042
H18 0.568 0.285 -0.925 3.223 2.624 1.640
H19 1.132 2.608 0.249 1.955 -0.357 2.643
H20 -3.243 5.160 -17.685 1.315 0.666 -0.395
H21 -1.661 -0.228 3.158 1.199 -1.760 -1.381
H22 -1.621 2.468 -1.006 0.802 -3.095 -0.012
H23 0.223 1.376 -2.400 -1.513 -2.350 1.313
H24 -0.511 0.260 -0.573 -3.782 -1.644 1.076
H25 -3.204 1.382 -1.244 -4.560 -0.528 -1.011
H26 2.068 -1.954 2.212 -3.064 0.035 -2.983
H27 -0.720 -0.433 0.594 -0.513 -0.647 -2.656

N=C(CCN)OCF:

Energy above the relaxed shape: 0.367 eV

atom Fx Fy Fz x y z
N1 -4.082 -1.459 0.203 -0.939 -1.324 0.832
C2 4.163 1.293 -1.672 -0.010 -0.859 0.199
C3 -2.212 1.670 -0.072 0.130 -0.540 -1.263
C4 -0.161 -1.284 1.895 -0.073 1.017 -1.496
N5 -0.009 -0.439 1.531 -1.413 1.385 -1.029
O6 -0.863 0.081 -0.423 1.213 -0.537 0.828
C7 -1.043 -1.751 -0.394 1.188 -0.563 2.217
F8 -0.031 0.668 0.302 0.582 0.545 2.693
H9 1.234 0.272 1.399 -1.733 -1.510 0.143
H10 0.479 -0.009 0.123 -0.699 -1.025 -1.803
H11 1.133 -0.624 -0.237 1.069 -0.787 -1.670
H12 -0.095 0.115 -0.110 0.748 1.521 -0.974
H13 0.147 0.166 -1.155 -0.021 1.220 -2.530
H14 0.008 0.444 -0.266 -1.619 2.346 -1.224
H15 0.266 -0.052 -1.422 -1.490 1.316 0.016
H16 0.678 0.314 0.371 2.206 -0.630 2.523
H17 0.388 0.594 -0.075 0.600 -1.442 2.555

CC(=O)CP(=O)(O)O:

Energy above the relaxed shape: 0.787 eV

atom Fx Fy Fz x y z
C1 -2.470 1.746 1.368 -1.872 0.621 -1.104
C2 1.062 0.607 -0.570 -0.445 0.389 -0.862
O3 -1.022 0.389 -0.317 0.456 1.123 -1.251
C4 1.479 0.449 1.819 -0.072 -0.843 -0.145
P5 -1.250 3.301 -1.264 1.403 -0.623 0.978
O6 0.871 -1.716 0.704 1.863 -1.773 1.681
O7 1.327 -3.153 3.550 2.441 0.152 0.022
O8 -0.828 -0.265 -4.859 0.793 0.518 1.991
H9 1.083 0.358 -1.536 -2.402 0.654 -0.060
H10 0.247 -0.091 -0.641 -2.385 -0.260 -1.477
H11 0.648 -1.761 0.846 -2.141 1.588 -1.674
H12 0.493 -1.095 -1.137 0.182 -1.588 -0.838
H13 -1.113 -0.408 0.696 -0.835 -1.237 0.465
H14 -1.821 2.216 -2.414 1.936 0.672 -0.534
H15 1.296 -0.578 3.753 1.064 0.420 2.842

C[C@H](F)Cc1ccc(C(F)(F)F)cc1:

Energy above the relaxed shape: 0.489 eV

atom Fx Fy Fz x y z
C1 -0.313 -2.201 0.011 -1.430 2.579 0.835
C2 0.543 2.504 -1.265 -2.323 1.304 0.713
F3 -0.027 -0.517 0.272 -3.517 1.613 1.352
C4 -1.538 -0.537 0.830 -1.689 0.070 1.279
C5 0.185 -1.249 -2.256 -0.503 -0.380 0.534
C6 1.304 0.256 1.023 -0.678 -1.026 -0.740
C7 -1.393 -0.128 -0.183 0.472 -1.438 -1.453
C8 -2.507 -0.046 -0.726 1.764 -1.230 -0.951
C9 2.559 -2.000 -0.463 2.904 -1.584 -1.753
F10 -0.096 0.305 0.452 2.682 -2.670 -2.533
F11 0.160 0.695 -0.155 3.304 -0.639 -2.582
F12 -1.127 0.465 -0.750 4.001 -1.912 -0.965
C13 2.297 0.431 1.328 1.881 -0.596 0.234
C14 -1.107 1.595 2.189 0.799 -0.221 0.968
H15 0.312 0.159 -0.316 -0.503 2.381 0.321
H16 -0.408 0.654 -0.352 -1.921 3.436 0.448
H17 0.146 0.360 0.823 -1.204 2.696 1.870
H18 0.089 -0.362 0.444 -2.575 1.203 -0.359
H19 0.093 -0.055 -0.074 -1.477 0.249 2.336
H20 0.596 0.221 0.169 -2.491 -0.699 1.228
H21 0.339 0.032 -0.220 -1.692 -1.234 -1.075
H22 0.187 0.143 0.312 0.322 -1.943 -2.410
H23 -0.455 -0.090 -0.110 2.885 -0.402 0.628
H24 0.159 -0.639 -0.985 0.921 0.309 1.947

F[SiH2]Cc1ccc(F)cc1:

Energy above the relaxed shape: 3.537 eV

atom Fx Fy Fz x y z
F1 -0.019 0.068 -0.026 0.772 -3.815 1.401
Si2 -0.007 -0.131 0.046 0.023 -2.472 0.981
C3 0.009 0.009 -0.009 1.243 -1.236 0.311
C4 0.181 -0.273 0.064 0.491 0.010 -0.076
C5 0.716 -1.779 -0.716 -0.038 0.157 -1.360
C6 1.335 -5.764 -5.119 -0.765 1.286 -1.714
C7 -7.201 11.282 -3.402 -0.756 1.939 -0.662
F8 1.227 -1.930 0.587 -1.665 3.365 -1.097
C9 2.961 -0.991 7.122 -0.468 2.158 0.522
C10 1.017 -0.885 1.545 0.258 1.022 0.857
H11 0.002 0.018 -0.005 -0.640 -1.929 2.177
H12 0.010 0.016 -0.003 -0.971 -2.810 -0.051
H13 -0.007 0.015 0.017 1.762 -1.660 -0.550
H14 -0.005 0.000 -0.018 1.995 -1.015 1.070
H15 0.082 -0.122 0.040 0.127 -0.619 -2.096
H16 -0.116 0.515 0.487 -1.169 1.412 -2.708
H17 -0.266 0.081 -0.651 -0.646 2.948 1.236
H18 0.080 -0.127 0.043 0.657 0.925 1.858

CC(=O)NC(=O)NC(C)(C)C:

Energy above the relaxed shape: 0.460 eV

atom Fx Fy Fz x y z
C1 -0.575 1.905 -0.158 -1.582 -1.648 -3.529
C2 0.141 1.189 -1.633 -0.934 -1.276 -2.210
O3 0.370 -0.691 1.197 -0.453 -2.121 -1.507
N4 -0.022 -1.901 0.300 -0.868 0.089 -1.960
C5 -0.079 4.232 0.596 -0.424 0.708 -0.797
O6 0.003 -1.913 -0.322 -0.522 1.963 -0.751
N7 -0.220 -3.910 -1.861 0.079 -0.009 0.194
C8 1.774 0.395 -0.279 0.634 0.457 1.441
C9 -0.626 0.074 0.923 1.137 -0.787 2.159
C10 -0.006 -0.849 -0.890 1.825 1.414 1.184
C11 -1.029 -0.440 1.620 -0.398 1.176 2.221
H12 0.246 -0.559 -0.230 -1.126 -2.535 -3.902
H13 -0.166 -1.182 1.046 -1.513 -0.805 -4.298
H14 0.167 -0.015 -0.382 -2.635 -1.838 -3.284
H15 -0.155 0.488 -0.185 -1.288 0.701 -2.621
H16 0.122 1.987 1.022 0.108 -1.052 -0.090
H17 0.304 0.084 -0.096 0.293 -1.470 2.342
H18 -0.153 0.046 -0.290 1.557 -0.524 3.140
H19 0.234 -0.191 -0.394 1.909 -1.298 1.612
H20 0.118 0.107 0.207 2.248 1.725 2.129
H21 -0.442 0.533 0.395 2.598 0.863 0.598
H22 0.174 -0.135 0.123 1.476 2.279 0.615
H23 -0.047 0.303 -0.035 -0.786 2.013 1.663
H24 0.345 0.637 0.142 -1.227 0.455 2.403
H25 -0.479 -0.198 -0.817 0.029 1.506 3.203

C/C=C/C=C/C=C\Oc1ccccc1:

Energy above the relaxed shape: 7.209 eV

atom Fx Fy Fz x y z
C1 5.214 -1.973 -0.110 1.660 5.876 -0.631
C2 -4.976 -3.384 -2.041 0.716 4.808 -0.855
C3 0.983 8.487 -1.339 0.587 3.391 -0.423
C4 0.050 -3.575 0.525 -0.615 2.747 -0.519
C5 2.395 1.985 -0.587 -0.626 1.418 -0.092
C6 -5.725 -7.701 -0.701 -1.422 0.501 -0.612
C7 1.829 10.875 -4.856 -1.557 -1.002 -0.205
O8 5.818 -4.222 6.787 -0.845 -1.293 0.744
C9 -1.007 -0.891 -3.195 -0.376 -2.635 0.825
C10 -2.583 6.886 0.199 0.286 -3.235 1.916
C11 0.353 -6.152 -2.370 0.453 -4.480 1.991
C12 4.822 -8.116 11.354 0.200 -5.278 0.802
C13 -5.311 6.361 -10.830 -0.137 -4.869 -0.281
C14 2.308 -0.969 1.323 -0.601 -3.459 -0.292
H15 -1.054 -0.656 1.406 2.180 6.282 -1.587
H16 -0.380 1.043 0.773 1.222 6.679 -0.113
H17 -2.407 1.666 -1.387 2.614 5.375 0.015
H18 1.982 -0.351 1.224 -0.240 5.112 -1.497
H19 1.184 -2.137 1.469 1.385 3.374 0.243
H20 -0.311 1.252 -0.425 -1.450 2.937 -1.148
H21 0.800 0.087 1.294 0.292 0.981 0.212
H22 0.777 0.736 0.225 -2.325 0.664 -1.237
H23 -5.137 -3.078 -1.453 -2.429 -1.381 -0.358
H24 0.525 1.413 1.258 0.305 -2.723 2.822
H25 0.442 -0.901 0.756 0.755 -4.891 2.908
H26 -0.307 1.855 -0.287 0.427 -6.408 0.954
H27 0.764 0.169 2.154 -0.357 -5.355 -1.303
H28 -1.050 1.291 -1.168 -0.714 -3.144 -1.278